Enthalpies of isomers, calculated (isolated molecules, 298.15 K)

C14H24N2O2 (±0.012 eV):

| isomer | relative enthalpy (eV) |
| --- | --- |
| O=C(N[C@@H]1CCOC1)[C@@]12CCCC[C@@H]1NCCC2 | 0.396 |
| O=C(N[C@@H]1CCOC1)[C@]12CCCC[C@H]1NCCC2 | 0.163 |
| O=C(N[C@@H]1CCOC1)[C@@]12CCCC[C@H]1NCCC2 | 0.051 |
| O=C(N[C@@H]1CCOC1)[C@]12CCCC[C@@H]1NCCC2 | 0.000 |

C9H11N3OS (±0.01 eV):

| isomer | relative enthalpy (eV) |
| --- | --- |
| C[S@@](=O)[C@](N)(C#N)Cc1ccncc1 | 0.077 |
| C[S@@](=O)[C@@](N)(C#N)Cc1ccncc1 | 0.000 |

C15H14BN5O2 (±0.014 eV):

| isomer | relative enthalpy (eV) |
| --- | --- |
| C#COB(O)c1ccc(/N=N\c2cnnc3c2CC3)c(NC)c1 | 0.407 |
| C#COB(O)c1ccc(/N=N/c2cnnc3c2CC3)c(NC)c1 | 0.000 |

C10H6N2O2 (±0.03 eV):

| isomer | relative enthalpy (eV) |
| --- | --- |
| C#Cc1cc2cccc([N+](=O)[O-])c2[nH]1 | 4.759 |
| C#CN(C(=O)O)c1ccc(C#N)cc1 | 2.437 |
| N#Cc1cc2cccc(C(=O)O)c2[nH]1 | 0.000 |

C5H6BrFO (±0.008 eV):

| isomer | relative enthalpy (eV) |
| --- | --- |
| O=C1[C@H](Br)CC[C@@H]1F | 0.024 |
| O=C1[C@@H](F)CC[C@@H]1Br | 0.000 |

C5H9FNO2P (±0.009 eV):

| isomer | relative enthalpy (eV) |
| --- | --- |
| CP(C)/C=N\OC(=O)CF | 0.005 |
| CP(C)/C=N/OC(=O)CF | 0.000 |

C12H17FN6O (±0.013 eV):

| isomer | relative enthalpy (eV) |
| --- | --- |
| CC(C)(CN)[C@@H]1NC[C@@]1(F)C#Cc1n[nH]c(C(N)=O)n1 | 0.020 |
| CC(C)(CN)[C@@H]1NC[C@]1(F)C#Cc1n[nH]c(C(N)=O)n1 | 0.000 |

C8H11BO3 (±0.02 eV):

| isomer | relative enthalpy (eV) |
| --- | --- |
| C#CC/C=C\OCC(=C)B(O)O | 3.290 |
| OB(O)[C@@H]1CC[C@H]1c1ccco1 | 1.340 |
| CC(=O)[C@H]1C=C[C@@H](B(O)O)C=C1 | 0.707 |
| COCc1ccc(B(O)O)cc1 | 0.500 |
| COCc1cccc(B(O)O)c1 | 0.496 |
| OCCc1ccc(B(O)O)cc1 | 0.000 |